Computed conformers (gas phase, atoms numbered as in the SMILES, hydrogens last, ±0.004 eV):

Cc1ccc(F)c(OC/N=N/[C@H]2CC[C@@H](C)[C@@H](CN)C2)n1

{"conformer": "1", "shape": "C5-C7-O8-C9 -171°; C7-O8-C9-N10 74°; O8-C9-N10-N11 -4°; N10-N11-C12-C13 122°; C15-C17-C18-N19 -56°; N11 on C12 equatorial; C16 on C15 axial; C18 on C17 equatorial", "energy_above_the_lowest_ev": 0.000}
{"conformer": "2", "shape": "C5-C7-O8-C9 -176°; C7-O8-C9-N10 68°; O8-C9-N10-N11 -155°; N10-N11-C12-C13 137°; C15-C17-C18-N19 -170°; N11 on C12 equatorial; C16 on C15 axial; C18 on C17 equatorial", "energy_above_the_lowest_ev": 0.020}
{"conformer": "3", "shape": "C5-C7-O8-C9 175°; C7-O8-C9-N10 -70°; O8-C9-N10-N11 165°; N10-N11-C12-C13 -120°; C15-C17-C18-N19 -167°; N11 on C12 equatorial; C16 on C15 axial; C18 on C17 equatorial", "energy_above_the_lowest_ev": 0.113}
{"conformer": "4", "shape": "C5-C7-O8-C9 -177°; C7-O8-C9-N10 71°; O8-C9-N10-N11 -155°; N10-N11-C12-C13 134°; C15-C17-C18-N19 84°; N11 on C12 equatorial; C16 on C15 axial; C18 on C17 equatorial", "energy_above_the_lowest_ev": 0.131}
{"conformer": "5", "shape": "C5-C7-O8-C9 177°; C7-O8-C9-N10 -72°; O8-C9-N10-N11 168°; N10-N11-C12-C13 -116°; C15-C17-C18-N19 -166°; N11 on C12 equatorial; C16 on C15 axial; C18 on C17 equatorial", "energy_above_the_lowest_ev": 0.138}

Cc1ccc(F)cc1NOC(F)(F)F

{"conformer": "1", "shape": "C7-C8-N9-O10 -24°; C8-N9-O10-C11 125°; N9-O10-C11-F12 -60°", "energy_above_the_lowest_ev": 0.000}
{"conformer": "2", "shape": "C7-C8-N9-O10 -112°; C8-N9-O10-C11 -155°; N9-O10-C11-F12 -59°", "energy_above_the_lowest_ev": 0.070}

Cc1ccc(N)c(CC(=O)[C@H]2NC[C@H]3CCC[C@H]32)c1

{"conformer": "1", "shape": "C4-C5-N6-H25 15°; C5-C7-C8-C9 74°; C7-C8-C9-O10 -91°; C8-C9-C11-N12 156°; hydrogen bond N6-H···O10 2.07 Å", "energy_above_the_lowest_ev": 0.000}
{"conformer": "2", "shape": "C4-C5-N6-H25 15°; C5-C7-C8-C9 75°; C7-C8-C9-O10 -92°; C8-C9-C11-N12 155°; hydrogen bond N6-H···O10 2.08 Å", "energy_above_the_lowest_ev": 0.001}
{"conformer": "3", "shape": "C4-C5-N6-H25 -17°; C5-C7-C8-C9 -70°; C7-C8-C9-O10 95°; C8-C9-C11-N12 9°; hydrogen bond N6-H···O10 2.02 Å", "energy_above_the_lowest_ev": 0.026}
{"conformer": "4", "shape": "C4-C5-N6-H25 -16°; C5-C7-C8-C9 -75°; C7-C8-C9-O10 95°; C8-C9-C11-N12 164°; hydrogen bond N6-H···O10 2.11 Å", "energy_above_the_lowest_ev": 0.039}
{"conformer": "5", "shape": "C4-C5-N6-H25 -142°; C5-C7-C8-C9 -100°; C7-C8-C9-O10 -102°; C8-C9-C11-N12 42°; hydrogen bond N6-H···N12 2.03 Å", "energy_above_the_lowest_ev": 0.094}

Cc1ccc(N)c(CC(=O)[C@H]2NC[C@H]3CCC[C@@H]32)c1

{"conformer": "1", "shape": "C4-C5-N6-H25 -145°; C5-C7-C8-C9 -77°; C7-C8-C9-O10 90°; C8-C9-C11-N12 166°; hydrogen bond N6-H···O10 2.09 Å; hydrogen bond N12-H···O10 2.23 Å", "energy_above_the_lowest_ev": 0.000}
{"conformer": "2", "shape": "C4-C5-N6-H25 10°; C5-C7-C8-C9 77°; C7-C8-C9-O10 -55°; C8-C9-C11-N12 173°; hydrogen bond N6-H···O10 2.05 Å; hydrogen bond N12-H···O10 2.18 Å", "energy_above_the_lowest_ev": 0.039}
{"conformer": "3", "shape": "C4-C5-N6-H25 -165°; C5-C7-C8-C9 63°; C7-C8-C9-O10 -115°; C8-C9-C11-N12 154°; hydrogen bond N12-H···O10 2.20 Å", "energy_above_the_lowest_ev": 0.043}
{"conformer": "4", "shape": "C4-C5-N6-H25 18°; C5-C7-C8-C9 72°; C7-C8-C9-O10 -101°; C8-C9-C11-N12 29°; hydrogen bond N6-H···O10 2.11 Å", "energy_above_the_lowest_ev": 0.092}

Cc1ccc(N)c(NN)c1

{"conformer": "1", "shape": "C4-C5-N6-H16 -148°; C5-C7-N8-N9 76°; C7-N8-N9-H19 34°", "energy_above_the_lowest_ev": 0.000}
{"conformer": "2", "shape": "C4-C5-N6-H16 -9°; C5-C7-N8-N9 168°; C7-N8-N9-H19 -87°", "energy_above_the_lowest_ev": 0.011}
{"conformer": "3", "shape": "C4-C5-N6-H16 -20°; C5-C7-N8-N9 -58°; C7-N8-N9-H19 -78°", "energy_above_the_lowest_ev": 0.046}
{"conformer": "4", "shape": "C4-C5-N6-H16 -2°; C5-C7-N8-N9 -155°; C7-N8-N9-H19 35°", "energy_above_the_lowest_ev": 0.095}
{"conformer": "5", "shape": "C4-C5-N6-H16 140°; C5-C7-N8-N9 -172°; C7-N8-N9-H19 -71°", "energy_above_the_lowest_ev": 0.156}

Cc1ccc(N)cc1B(O)O

{"conformer": "1", "shape": "C4-C5-N6-H17 -27°; C7-C8-B9-O10 29°; C8-B9-O10-H20 6°; C8-B9-O11-H21 -180°", "energy_above_the_lowest_ev": 0.000}
{"conformer": "2", "shape": "C4-C5-N6-H17 157°; C7-C8-B9-O10 -179°; C8-B9-O10-H20 180°; C8-B9-O11-H21 -179°", "energy_above_the_lowest_ev": 0.101}